Calculated bond strengths (isolated molecules, 298.15 K, some bonds left out, ±0.6 kcal/mol):

**CC(=O)COC(=O)C(O)S**

| bond | radicals formed | bond dissociation enthalpy (kcal/mol) |
| --- | --- | --- |
| C-S | CC(=O)COC(=O)[CH]O + sulfanyl radical, [SH] | 59.3 |
| C-O | CC(=O)COC(=O)[CH]S + hydroxyl radical, [OH] | 80.3 |
| C-C | acetyl radical, C[C]=O + [CH2]OC(=O)C(O)S | 82.2 |
| C-H | CC(=O)COC(=O)[C](O)S + hydrogen atom, [H] | 82.7 |
| C-C | methyl radical, [CH3] + O=[C]COC(=O)C(O)S | 86.0 |
| C-C | CC(=O)CO[C]=O + O[CH]S | 86.8 |
| S-H | CC(=O)COC(=O)C(O)[S] + hydrogen atom, [H] | 88.7 |
| C-H | CC(=O)[CH]OC(=O)C(O)S + hydrogen atom, [H] | 92.5 |
| C-H | [CH2]C(=O)COC(=O)C(O)S + hydrogen atom, [H] | 96.7 |
| C-O | CC(=O)C[O] + O=[C]C(O)S | 100.4 |
| O-H | CC(=O)COC(=O)C([O])S + hydrogen atom, [H] | 106.9 |

**CC(=O)COC(=O)C(O)c1ccccc1**

| bond | radicals formed | bond dissociation enthalpy (kcal/mol) |
| --- | --- | --- |
| C-H | CC(=O)COC(=O)[C](O)c1ccccc1 + hydrogen atom, [H] | 78.1 |
| C-C | CC(=O)CO[C]=O + O[CH]c1ccccc1 | 80.3 |
| C-O | CC(=O)COC(=O)[CH]c1ccccc1 + hydroxyl radical, [OH] | 80.4 |
| C-C | acetyl radical, C[C]=O + [CH2]OC(=O)C(O)c1ccccc1 | 83.0 |
| C-C | methyl radical, [CH3] + O=[C]COC(=O)C(O)c1ccccc1 | 86.7 |
| C-C | CC(=O)COC(=O)[CH]O + phenyl radical, [c]1ccccc1 | 88.5 |
| C-H | CC(=O)[CH]OC(=O)C(O)c1ccccc1 + hydrogen atom, [H] | 91.2 |
| C-H | [CH2]C(=O)COC(=O)C(O)c1ccccc1 + hydrogen atom, [H] | 96.1 |
| C-O | CC(=O)C[O] + O=[C]C(O)c1ccccc1 | 101.8 |
| O-H | CC(=O)COC(=O)C([O])c1ccccc1 + hydrogen atom, [H] | 110.8 |
| C-H | CC(=O)COC(=O)C(O)c1c[c]ccc1 + hydrogen atom, [H] | 112.8 |
| C-H | CC(=O)COC(=O)C(O)c1cc[c]cc1 + hydrogen atom, [H] | 113.1 |
| C-H | CC(=O)COC(=O)C(O)c1[c]cccc1 + hydrogen atom, [H] | 113.8 |

**CC(=O)NC(O)C(=O)OCC#N**

| bond | radicals formed | bond dissociation enthalpy (kcal/mol) |
| --- | --- | --- |
| C-O | CC(=O)NC(O)C([O])=O + [CH2]C#N | 77.7 |
| C-H | CC(=O)N[C](O)C(=O)OCC#N + hydrogen atom, [H] | 78.5 |
| C-O | CC(=O)N[CH]C(=O)OCC#N + hydroxyl radical, [OH] | 81.1 |
| C-N | CC([NH])=O + N#CCOC(=O)[CH]O | 83.3 |
| C-C | CC(=O)N[CH]O + N#CCO[C]=O | 86.4 |
| C-C | methyl radical, [CH3] + N#CCOC(=O)C(O)N[C]=O | 91.4 |
| C-H | CC(=O)NC(O)C(=O)O[CH]C#N + hydrogen atom, [H] | 91.6 |
| C-N | acetyl radical, C[C]=O + N#CCOC(=O)C([NH])O | 97.8 |
| C-H | [CH2]C(=O)NC(O)C(=O)OCC#N + hydrogen atom, [H] | 98.5 |
| C-O | CC(=O)NC(O)[C]=O + N#CC[O] | 101.3 |
| O-H | CC(=O)NC([O])C(=O)OCC#N + hydrogen atom, [H] | 110.1 |
| N-H | CC(=O)[N]C(O)C(=O)OCC#N + hydrogen atom, [H] | 111.4 |
| C-C | [CH2]OC(=O)C(O)NC(C)=O + [C]#N | 114.0 |

**CC(=O)NC(O)C(=O)OCC(C)(C)C**

| bond | radicals formed | bond dissociation enthalpy (kcal/mol) |
| --- | --- | --- |
| C-O | CC(=O)N[CH]C(=O)OCC(C)(C)C + hydroxyl radical, [OH] | 81.1 |
| C-N | CC([NH])=O + CC(C)(C)COC(=O)[CH]O | 83.0 |
| C-C | CC(=O)N[CH]O + CC(C)(C)CO[C]=O | 84.2 |
| C-H | CC(=O)N[C](O)C(=O)OCC(C)(C)C + hydrogen atom, [H] | 85.1 |
| C-C | C[C](C)COC(=O)C(O)NC(C)=O + methyl radical, [CH3] | 86.5 |
| C-C | [CH2]OC(=O)C(O)NC(C)=O + tert-butyl radical, C[C](C)C | 87.6 |
| C-C | methyl radical, [CH3] + CC(C)(C)COC(=O)C(O)N[C]=O | 89.0 |
| C-O | CC(=O)NC(O)C([O])=O + [CH2]C(C)(C)C | 92.2 |
| C-N | acetyl radical, C[C]=O + CC(C)(C)COC(=O)C([NH])O | 96.1 |
| C-H | [CH2]C(=O)NC(O)C(=O)OCC(C)(C)C + hydrogen atom, [H] | 98.5 |
| C-H | CC(=O)NC(O)C(=O)O[CH]C(C)(C)C + hydrogen atom, [H] | 99.9 |
| C-O | CC(=O)NC(O)[C]=O + CC(C)(C)C[O] | 100.8 |
| C-H | [CH2]C(C)(C)COC(=O)C(O)NC(C)=O + hydrogen atom, [H] | 102.2 |
| N-H | CC(=O)[N]C(O)C(=O)OCC(C)(C)C + hydrogen atom, [H] | 107.9 |
| O-H | CC(=O)NC([O])C(=O)OCC(C)(C)C + hydrogen atom, [H] | 108.3 |

**CC(=O)NC(O)C(=O)OCC(C)C**

| bond | radicals formed | bond dissociation enthalpy (kcal/mol) |
| --- | --- | --- |
| C-H | CC(=O)N[C](O)C(=O)OCC(C)C + hydrogen atom, [H] | 79.6 |
| C-O | CC(=O)N[CH]C(=O)OCC(C)C + hydroxyl radical, [OH] | 82.0 |
| C-N | CC([NH])=O + CC(C)COC(=O)[CH]O | 83.8 |
| C-C | CC(=O)N[CH]O + CC(C)CO[C]=O | 84.9 |
| C-C | C[CH]COC(=O)C(O)NC(C)=O + methyl radical, [CH3] | 89.2 |
| C-C | [CH2]OC(=O)C(O)NC(C)=O + isopropyl radical, C[CH]C | 89.2 |
| C-C | methyl radical, [CH3] + CC(C)COC(=O)C(O)N[C]=O | 90.8 |
| C-O | CC(=O)NC(O)C([O])=O + [CH2]C(C)C | 92.4 |
| C-H | C[C](C)COC(=O)C(O)NC(C)=O + hydrogen atom, [H] | 96.6 |
| C-N | acetyl radical, C[C]=O + CC(C)COC(=O)C([NH])O | 97.6 |
| C-H | [CH2]C(=O)NC(O)C(=O)OCC(C)C + hydrogen atom, [H] | 98.4 |
| C-H | CC(=O)NC(O)C(=O)O[CH]C(C)C + hydrogen atom, [H] | 98.7 |
| C-H | [CH2]C(C)COC(=O)C(O)NC(C)=O + hydrogen atom, [H] | 102.0 |
| C-O | CC(=O)NC(O)[C]=O + CC(C)C[O] | 102.1 |
| O-H | CC(=O)NC([O])C(=O)OCC(C)C + hydrogen atom, [H] | 109.3 |
| N-H | CC(=O)[N]C(O)C(=O)OCC(C)C + hydrogen atom, [H] | 109.9 |

**CC(=O)NC(O)C(=O)OCC1CC1**

| bond | radicals formed | bond dissociation enthalpy (kcal/mol) |
| --- | --- | --- |
| C-H | CC(=O)N[C](O)C(=O)OCC1CC1 + hydrogen atom, [H] | 79.8 |
| C-O | CC(=O)N[CH]C(=O)OCC1CC1 + hydroxyl radical, [OH] | 82.0 |
| C-N | CC([NH])=O + O=C([CH]O)OCC1CC1 | 83.8 |
| C-C | CC(=O)N[CH]O + O=[C]OCC1CC1 | 84.9 |
| C-O | CC(=O)NC(O)C([O])=O + [CH2]C1CC1 | 89.4 |
| C-C | methyl radical, [CH3] + O=[C]NC(O)C(=O)OCC1CC1 | 90.8 |
| C-N | acetyl radical, C[C]=O + [NH]C(O)C(=O)OCC1CC1 | 97.1 |
| C-H | CC(=O)NC(O)C(=O)O[CH]C1CC1 + hydrogen atom, [H] | 97.7 |
| C-H | [CH2]C(=O)NC(O)C(=O)OCC1CC1 + hydrogen atom, [H] | 98.4 |
| C-C | [CH2]OC(=O)C(O)NC(C)=O + [CH]1CC1 | 99.6 |
| C-O | CC(=O)NC(O)[C]=O + [O]CC1CC1 | 102.0 |
| C-H | CC(=O)NC(O)C(=O)OC[C]1CC1 + hydrogen atom, [H] | 108.1 |
| C-H | CC(=O)NC(O)C(=O)OCC1[CH]C1 + hydrogen atom, [H] | 109.3 |
| O-H | CC(=O)NC([O])C(=O)OCC1CC1 + hydrogen atom, [H] | 109.3 |
| N-H | CC(=O)[N]C(O)C(=O)OCC1CC1 + hydrogen atom, [H] | 110.3 |

**CC(=O)NC(O)C(=O)OCCc1ccccc1**

| bond | radicals formed | bond dissociation enthalpy (kcal/mol) |
| --- | --- | --- |
| C-C | [CH2]OC(=O)C(O)NC(C)=O + benzyl radical, [CH2]c1ccccc1 | 78.9 |
| C-H | CC(=O)N[C](O)C(=O)OCCc1ccccc1 + hydrogen atom, [H] | 80.3 |
| C-O | CC(=O)N[CH]C(=O)OCCc1ccccc1 + hydroxyl radical, [OH] | 82.2 |
| C-N | CC([NH])=O + O=C([CH]O)OCCc1ccccc1 | 84.0 |
| C-C | CC(=O)N[CH]O + O=[C]OCCc1ccccc1 | 85.5 |
| C-C | methyl radical, [CH3] + O=[C]NC(O)C(=O)OCCc1ccccc1 | 89.6 |
| C-H | CC(=O)NC(O)C(=O)OC[CH]c1ccccc1 + hydrogen atom, [H] | 91.5 |
| C-O | CC(=O)NC(O)C([O])=O + [CH2]Cc1ccccc1 | 92.9 |
| C-N | acetyl radical, C[C]=O + [NH]C(O)C(=O)OCCc1ccccc1 | 97.0 |
| C-H | [CH2]C(=O)NC(O)C(=O)OCCc1ccccc1 + hydrogen atom, [H] | 98.4 |
| C-H | CC(=O)NC(O)C(=O)O[CH]Cc1ccccc1 + hydrogen atom, [H] | 99.1 |
| C-O | CC(=O)NC(O)[C]=O + [O]CCc1ccccc1 | 102.6 |
| C-C | [CH2]COC(=O)C(O)NC(C)=O + phenyl radical, [c]1ccccc1 | 104.3 |
| N-H | CC(=O)[N]C(O)C(=O)OCCc1ccccc1 + hydrogen atom, [H] | 107.8 |
| O-H | CC(=O)NC([O])C(=O)OCCc1ccccc1 + hydrogen atom, [H] | 109.4 |
| C-H | CC(=O)NC(O)C(=O)OCCc1[c]cccc1 + hydrogen atom, [H] | 112.3 |
| C-H | CC(=O)NC(O)C(=O)OCCc1c[c]ccc1 + hydrogen atom, [H] | 112.5 |
| C-H | CC(=O)NC(O)C(=O)OCCc1cc[c]cc1 + hydrogen atom, [H] | 112.8 |

**CC(=O)NC(O)C(=O)OCN**

| bond | radicals formed | bond dissociation enthalpy (kcal/mol) |
| --- | --- | --- |
| C-H | CC(=O)N[C](O)C(=O)OCN + hydrogen atom, [H] | 79.8 |
| C-O | CC(=O)N[CH]C(=O)OCN + hydroxyl radical, [OH] | 82.3 |
| C-N | CC([NH])=O + NCOC(=O)[CH]O | 84.1 |
| C-C | CC(=O)N[CH]O + NCO[C]=O | 84.2 |
| C-O | CC(=O)NC(O)C([O])=O + [CH2]N | 89.8 |
| C-C | methyl radical, [CH3] + NCOC(=O)C(O)N[C]=O | 90.9 |
| C-N | [CH2]OC(=O)C(O)NC(C)=O + amino radical, [NH2] | 91.6 |
| C-N | acetyl radical, C[C]=O + [NH]C(O)C(=O)OCN | 97.2 |
| C-H | CC(=O)NC(O)C(=O)O[CH]N + hydrogen atom, [H] | 97.4 |
| C-H | [CH2]C(=O)NC(O)C(=O)OCN + hydrogen atom, [H] | 98.5 |
| C-O | CC(=O)NC(O)[C]=O + NC[O] | 101.7 |
| N-H | CC(=O)NC(O)C(=O)OC[NH] + hydrogen atom, [H] | 103.9 |
| O-H | CC(=O)NC([O])C(=O)OCN + hydrogen atom, [H] | 109.4 |
| N-H | CC(=O)[N]C(O)C(=O)OCN + hydrogen atom, [H] | 109.7 |